## Computed conformers (isolated molecules, atoms numbered as in the SMILES, hydrogens last, ±0.004 eV)

### CP(C)[C@@H]1CCCC[C@@]1(S)CO[C@H]1N[C@H](C(F)F)CCO1

conformer  shape                                                                                                                                                                                                 energy above the lowest (eV)
1          C1-P2-C4-C5 29°; C8-C9-S10-H37 -72°; C8-C9-C11-O12 -58°; C9-C11-O12-C13 -179°; C11-O12-C13-N14 173°                                                                                                   0.000
2          C1-P2-C4-C5 29°; C8-C9-S10-H37 74°; C8-C9-C11-O12 -57°; C9-C11-O12-C13 -180°; C11-O12-C13-N14 173°                                                                                                    0.004
3          C1-P2-C4-C5 -135°; C8-C9-S10-H37 -41°; C8-C9-C11-O12 -177°; C9-C11-O12-C13 175°; C11-O12-C13-N14 66°; P2 on C4 axial; S10 on C9 equatorial; C11 on C9 axial; O12 on C13 axial; C16 on C15 equatorial  0.063
4          C1-P2-C4-C5 -70°; C8-C9-S10-H37 76°; C8-C9-C11-O12 -57°; C9-C11-O12-C13 175°; C11-O12-C13-N14 165°; P2 on C4 axial; S10 on C9 equatorial; C11 on C9 axial; O12 on C13 axial; C16 on C15 equatorial    0.085
5          C1-P2-C4-C5 -71°; C8-C9-S10-H37 50°; C8-C9-C11-O12 65°; C9-C11-O12-C13 -150°; C11-O12-C13-N14 177°                                                                                                    0.085

### CP(C)[C@@H]1CCCC[C@]1(S)CO[C@@H]1N[C@H](C(F)F)CCO1

conformer  shape                                                                                                                                                                                                            energy above the lowest (eV)
1          C1-P2-C4-C5 -74°; C8-C9-S10-H37 -180°; C8-C9-C11-O12 178°; C9-C11-O12-C13 174°; C11-O12-C13-N14 -174°; P2 on C4 equatorial; S10 on C9 equatorial; C11 on C9 axial; O12 on C13 equatorial; C16 on C15 equatorial  0.000
2          C1-P2-C4-C5 -72°; C8-C9-S10-H37 173°; C8-C9-C11-O12 49°; C9-C11-O12-C13 150°; C11-O12-C13-N14 -68°; P2 on C4 equatorial; S10 on C9 equatorial; C11 on C9 axial; O12 on C13 equatorial; C16 on C15 equatorial     0.060
3          C1-P2-C4-C5 -73°; C8-C9-S10-H37 176°; C8-C9-C11-O12 37°; C9-C11-O12-C13 88°; C11-O12-C13-N14 -180°; P2 on C4 equatorial; S10 on C9 equatorial; C11 on C9 axial; O12 on C13 equatorial; C16 on C15 equatorial     0.127
4          C1-P2-C4-C5 -40°; C8-C9-S10-H37 -167°; C8-C9-C11-O12 178°; C9-C11-O12-C13 -175°; C11-O12-C13-N14 -168°                                                                                                           0.144
5          C1-P2-C4-C5 -80°; C8-C9-S10-H37 65°; C8-C9-C11-O12 -161°; C9-C11-O12-C13 -88°; C11-O12-C13-N14 -63°; P2 on C4 equatorial; S10 on C9 equatorial; C11 on C9 axial; O12 on C13 equatorial; C16 on C15 equatorial    0.149

### CP(C)[C@@H]1CCCC[C@H]1NCN(O)CC(=O)N1CCCCCC1

conformer  shape                                                                                                                                                                                energy above the lowest (eV)
1          C1-P2-C4-C5 -65°; C8-C9-N10-C11 -68°; C9-N10-C11-N12 95°; N10-C11-N12-O13 -178°; C11-N12-O13-H43 166°; P2 on C4 axial; N10 on C9 axial; hydrogen bond O13-H···O16 1.98 Å             0.000
2          C1-P2-C4-C5 -148°; C8-C9-N10-C11 58°; C9-N10-C11-N12 -70°; N10-C11-N12-O13 177°; C11-N12-O13-H43 -166°; P2 on C4 equatorial; N10 on C9 equatorial; hydrogen bond O13-H···O16 1.97 Å  0.065
3          C1-P2-C4-C5 -33°; C8-C9-N10-C11 78°; C9-N10-C11-N12 -67°; N10-C11-N12-O13 92°; C11-N12-O13-H43 -171°; P2 on C4 equatorial; N10 on C9 equatorial; hydrogen bond O13-H···O16 1.90 Å    0.079
4          C1-P2-C4-C5 -160°; C8-C9-N10-C11 -77°; C9-N10-C11-N12 -60°; N10-C11-N12-O13 -70°; C11-N12-O13-H43 -62°; P2 on C4 axial; N10 on C9 axial                                              0.163
5          C1-P2-C4-C5 46°; C8-C9-N10-C11 -131°; C9-N10-C11-N12 56°; N10-C11-N12-O13 -171°; C11-N12-O13-H43 167°; P2 on C4 equatorial; N10 on C9 equatorial; hydrogen bond O13-H···O16 1.96 Å   0.188

### CP(C)[C@@H]1CCCC[C@@H]1OC(=O)Nc1nnon1

conformer  shape                                                                                                                                        energy above the lowest (eV)
1          C1-P2-C4-C5 -72°; C8-C9-O10-C11 82°; C9-O10-C11-O12 4°; O10-C11-N13-C14 7°; C11-N13-C14-N15 178°; P2 on C4 equatorial; O10 on C9 axial       0.000
2          C1-P2-C4-C5 -66°; C8-C9-O10-C11 134°; C9-O10-C11-O12 -8°; O10-C11-N13-C14 -176°; C11-N13-C14-N15 171°; P2 on C4 equatorial; O10 on C9 axial  0.012
3          C1-P2-C4-C5 -78°; C8-C9-O10-C11 89°; C9-O10-C11-O12 -2°; O10-C11-N13-C14 -179°; C11-N13-C14-N15 176°; P2 on C4 equatorial; O10 on C9 axial   0.031
4          C1-P2-C4-C5 -62°; C8-C9-O10-C11 157°; C9-O10-C11-O12 0°; O10-C11-N13-C14 0°; C11-N13-C14-N15 177°; P2 on C4 axial; O10 on C9 equatorial      0.057

### CP(C)[C@@H]1CCCC[C@H]1OC(=O)Nc1nnon1

conformer  shape                                                                                                                                             energy above the lowest (eV)
1          C1-P2-C4-C5 -72°; C8-C9-O10-C11 -156°; C9-O10-C11-O12 2°; O10-C11-N13-C14 2°; C11-N13-C14-N15 -176°; P2 on C4 axial; O10 on C9 axial              0.000
2          C1-P2-C4-C5 46°; C8-C9-O10-C11 -138°; C9-O10-C11-O12 8°; O10-C11-N13-C14 177°; C11-N13-C14-N15 -171°; P2 on C4 equatorial; O10 on C9 equatorial   0.010
3          C1-P2-C4-C5 -57°; C8-C9-O10-C11 -81°; C9-O10-C11-O12 -2°; O10-C11-N13-C14 -179°; C11-N13-C14-N15 177°; P2 on C4 equatorial; O10 on C9 equatorial  0.032
4          C1-P2-C4-C5 58°; C8-C9-O10-C11 -99°; C9-O10-C11-O12 4°; O10-C11-N13-C14 -180°; C11-N13-C14-N15 -177°; P2 on C4 equatorial; O10 on C9 equatorial   0.053
5          C1-P2-C4-C5 -67°; C8-C9-O10-C11 -157°; C9-O10-C11-O12 2°; O10-C11-N13-C14 -179°; C11-N13-C14-N15 -2°; P2 on C4 axial; O10 on C9 axial             0.087

### CP(C)[C@@H]1CCCC[C@@H]2[C@@H]1NCN2/C=C/F

conformer  shape                                    energy above the lowest (eV)
1          C1-P2-C4-C5 -45°; C12-N13-C14-C15 153°   0.000
2          C1-P2-C4-C5 -144°; C12-N13-C14-C15 -22°  0.041
3          C1-P2-C4-C5 51°; C12-N13-C14-C15 156°    0.047
4          C1-P2-C4-C5 53°; C12-N13-C14-C15 -18°    0.102